**Calculated reaction thermochemistry (isolated molecules, 298.15 K, ±0.8 kcal/mol)**

reaction	reaction enthalpy (kcal/mol)	ΔG (kcal/mol)
CC(C)C(NC(=O)c1ccccc1)C1CC1 + O[N+](=O)[O-] -> CC(C)C(NC(=O)c1ccccc1[N+](=O)[O-])C1CC1 + O	-25.5	-23.8
CC(C)C(NC(=O)c1ccccc1)C1CC1 + ClCl -> CC(C)C(NC(=O)c1ccc(Cl)cc1)C1CC1 + Cl	-29.3	-28.4
CC(C)C(NC(=O)c1ccccc1)C1CC1 + O -> CC(C)C(N)C1CC1 + O=C(O)c1ccccc1	5.9	4.4
CC(C)C(NC(=O)c1ccccc1)C1CC1 + ClCl -> CC(C)C(NC(=O)c1cccc(Cl)c1)C1CC1 + Cl	-29.1	-28.5
CC(C)C(NC(=O)c1ccccc1)C1CC1 + [H][H] -> CC(C)C(NC(=O)c1ccccc1)C(C)C	-36.8	-28.4
CC(C)C(NC(=O)c1ccccc1)C1CC1 + O[N+](=O)[O-] -> CC(C)C(NC(=O)c1cccc([N+](=O)[O-])c1)C1CC1 + O	-30.3	-28.5
CC(C)C(NC(=O)c1ccccc1)C1CC1 + [H][H] -> CCCC(NC(=O)c1ccccc1)C(C)C	-35.9	-27.9
CC(C)C(NC(=O)c1ccccc1)C1CC1 + C -> CC + CCC(NC(=O)c1ccccc1)C1CC1	4.0	2.9
CC(C)C(O)NC(=O)c1ccccc1 + ClCl -> CC(C)(Cl)C(O)NC(=O)c1ccccc1 + Cl	-33.1	-31.9
CC(C)C(O)NC(=O)c1ccccc1 -> CC(C)C(=O)NC(=O)c1ccccc1 + [H][H]	10.6	1.8
CC(C)C(O)NC(=O)c1ccccc1 + ClCl -> CC(C)C(O)(Cl)NC(=O)c1ccccc1 + Cl	-32.8	-31.6
CC(C)C(O)NC(=O)c1ccccc1 + C -> CC(O)NC(=O)c1ccccc1 + CCC	3.7	1.6
CC(C)C(O)NC(=O)c1ccccc1 + ClCl -> CC(C)C(O)NC(=O)c1cccc(Cl)c1 + Cl	-29.2	-28.6
CC(C)C(O)NC(=O)c1ccccc1 + O[N+](=O)[O-] -> CC(C)C(O)NC(=O)c1ccccc1[N+](=O)[O-] + O	-24.5	-23.0
CC(C)C(O)NC(=O)c1ccccc1 + O -> CC(C)C(N)O + O=C(O)c1ccccc1	6.1	4.0
CC(C)C(O)NC(=O)c1ccccc1 + ClCl -> CC(C)C(O)NC(=O)c1ccc(Cl)cc1 + Cl	-29.2	-28.6
CC(C)CNC(=O)c1ccccc1 + ClCl -> CC(C)CNC(=O)c1cccc(Cl)c1 + Cl	-29.1	-28.5
CC(C)CNC(=O)c1ccccc1 + C -> CCC + CCNC(=O)c1ccccc1	4.9	2.8
CC(C)CNC(=O)c1ccccc1 + O[N+](=O)[O-] -> CC(C)CNC(=O)c1ccccc1[N+](=O)[O-] + O	-25.1	-23.5
CC(C)CNC(=O)c1ccccc1 + ClCl -> CC(C)(Cl)CNC(=O)c1ccccc1 + Cl	-34.9	-33.6
CC(C)CNC(=O)c1ccccc1 + ClCl -> CC(C)CNC(=O)c1ccc(Cl)cc1 + Cl	-29.3	-28.7
CC(C)CNC(=O)c1ccccc1 + ClCl -> CC(CCl)CNC(=O)c1ccccc1 + Cl	-29.9	-29.0
CC(C)CNC(=O)c1ccccc1 + O -> CC(C)CN + O=C(O)c1ccccc1	6.3	4.7
CC(C)CNC(=O)c1ccccc1 + O[N+](=O)[O-] -> CC(C)CNC(=O)c1cccc([N+](=O)[O-])c1 + O	-30.2	-28.7
CC(C)NC(=O)c1ccccc1 + O[N+](=O)[O-] -> CC(C)NC(=O)c1ccccc1[N+](=O)[O-] + O	-25.6	-24.0
CC(C)NC(=O)c1ccccc1 + ClCl -> CC(C)NC(=O)c1cccc(Cl)c1 + Cl	-29.2	-28.6
CC(C)NC(=O)c1ccccc1 + ClCl -> CC(C)(Cl)NC(=O)c1ccccc1 + Cl	-30.7	-29.5
CC(C)NC(=O)c1ccccc1 + C -> CC(C)NC=O + Cc1ccccc1	8.5	5.3
CC(C)NC(=O)c1ccccc1 + ClCl -> CC(C)NC(=O)c1ccccc1Cl + Cl	-27.2	-26.5
CC(C)NC(=O)c1ccccc1 + O -> CC(C)N + O=C(O)c1ccccc1	5.2	3.9
CC(C)NC(=O)c1ccccc1 + C -> CC + CCNC(=O)c1ccccc1	5.6	4.5
CC(C)NC(=O)c1ccccc1 + ClCl -> CC(CCl)NC(=O)c1ccccc1 + Cl	-29.1	-28.3